Conformers, computed (isolated molecules, atoms numbered as in the SMILES, hydrogens last, ±0.004 eV)

O[C@H]1C[C@H]2C[C@]21/N=C/[C@@H]1CC[C@@](O)(C(F)(F)F)S1:

conformer	shape	relative energy (eV)
1	H19-O1-C2-C3 -63°; C5-C6-N7-C8 142°; N7-C8-C9-C10 -126°; C11-C12-O13-H32 -158°; C11-C12-C14-F15 179°	0.000
2	H19-O1-C2-C3 75°; C5-C6-N7-C8 141°; N7-C8-C9-C10 -125°; C11-C12-O13-H32 -158°; C11-C12-C14-F15 -62°	0.032
3	H19-O1-C2-C3 -175°; C5-C6-N7-C8 -74°; N7-C8-C9-C10 -123°; C11-C12-O13-H32 -160°; C11-C12-C14-F15 179°	0.074

O[C@H]1C[C@H]2C[C@]21/N=C\[C@@H]1CC[C@@](O)(C(F)(F)F)S1:

conformer	shape	relative energy (eV)
1	H19-O1-C2-C3 84°; C5-C6-N7-C8 133°; N7-C8-C9-C10 -141°; C11-C12-O13-H32 -158°; C11-C12-C14-F15 59°	0.000
2	H19-O1-C2-C3 -56°; C5-C6-N7-C8 139°; N7-C8-C9-C10 -138°; C11-C12-O13-H32 -159°; C11-C12-C14-F15 -62°	0.001
3	H19-O1-C2-C3 144°; C5-C6-N7-C8 118°; N7-C8-C9-C10 -145°; C11-C12-O13-H32 -163°; C11-C12-C14-F15 -60°	0.003
4	H19-O1-C2-C3 -171°; C5-C6-N7-C8 -85°; N7-C8-C9-C10 -153°; C11-C12-O13-H32 -160°; C11-C12-C14-F15 59°	0.131